Relaxed molecules, calculated positions (bohr). Atoms in the order of the SMILES, hydrogens last

{"atoms": ["C", "C", "O", "O", "C", "O", "Si", "H", "H", "H", "H", "H", "H", "H", "H"],
 "positions": [[1.318, 4.485, -1.514], [0.233, 1.899, -1.156], [0.78, 0.052, -2.372], [-1.447, 1.851, 0.756], [-2.548, -0.568, 1.226], [-0.887, -2.16, 2.459], [0.899, -4.333, 1.096], [2.354, 4.553, -3.278], [2.591, 4.887, 0.052], [-0.177, 5.895, -1.484], [-4.13, -0.167, 2.466], [-3.177, -1.364, -0.569], [3.456, -3.389, 0.56], [-0.335, -5.266, -1.216], [1.069, -6.38, 2.974]]}

Bonds of each atom but hydrogen, with their lengths:
C1: C2 2.827, H8 2.047, H9 2.058, H10 2.055
C2: C1 2.827, O3 2.278, O4 2.546
O3: C2 2.278
O4: C2 2.546, C5 2.699
C5: O4 2.699, O6 2.610, H11 2.050, H12 2.062
O6: C5 2.610, Si7 3.126
Si7: O6 3.126, H13 2.778, H14 2.782, H15 2.783

Double bond: C2=O3

SMILES: CC(=O)OCO[SiH3]


{"atoms": ["O", "C", "C", "N", "C", "C", "C", "O", "C", "C", "C", "C", "C", "C", "H", "H", "H", "H", "H", "H", "H", "H", "H", "H", "H", "H", "H"],
 "positions": [[-1.867, -10.482, -1.906], [-0.286, -9.957, 0.177], [-0.545, -7.217, 0.98], [-0.006, -5.646, -1.218], [0.226, -3.259, -0.932], [-0.036, -1.839, 1.412], [0.344, 0.66, 1.559], [1.168, 2.02, -0.454], [0.724, 4.586, -0.424], [2.502, 6.099, -1.624], [2.13, 8.692, -1.706], [0.001, 9.77, -0.598], [-1.768, 8.231, 0.578], [-1.429, 5.624, 0.663], [-1.529, -9.158, -3.108], [1.693, -10.342, -0.287], [-0.852, -11.214, 1.703], [0.737, -6.814, 2.55], [-2.485, -6.878, 1.612], [0.639, -2.162, -2.615], [-0.57, -2.792, 3.134], [0.103, 1.715, 3.296], [4.147, 5.225, -2.459], [3.512, 9.879, -2.63], [-0.278, 11.791, -0.659], [-3.437, 9.049, 1.424], [-2.837, 4.42, 1.524]]}

Bonds of each atom but hydrogen, with their lengths:
O1: C2 2.667, H15 1.820
C2: O1 2.667, C3 2.867, H16 2.069, H17 2.056
C3: C2 2.867, N4 2.755, H18 2.067, H19 2.068
N4: C3 2.755, C5 2.415
C5: N4 2.415, C6 2.753, H20 2.051
C6: C5 2.753, C7 2.532, H21 2.039
C7: C6 2.532, O8 2.565, H22 2.047
O8: C7 2.565, C9 2.604
C9: O8 2.604, C10 2.625, C14 2.626
C10: C9 2.625, C11 2.621, H23 2.041
C11: C10 2.621, C12 2.631, H24 2.043
C12: C11 2.631, C13 2.623, H25 2.041
C13: C12 2.623, C14 2.630, H26 2.042
C14: C9 2.626, C13 2.630, H27 2.043

Double bonds: N4=C5, C6=C7
Aromatic bonds: C9:C10, C9:C14, C10:C11, C11:C12, C12:C13, C13:C14

SMILES: OCC/N=C\C=C/Oc1ccccc1